Conformers, computed (gas phase, atoms numbered as in the SMILES, hydrogens last, machine-learned potential, ±0.4 kJ/mol)

O=CCC(=O)/C=C(\O)B(O)O

conformer	shape	energy above the lowest (kJ/mol)
1	O1-C2-C3-C4 -135°; C2-C3-C4-O5 -60°; C3-C4-C6-C7 -180°; C6-C7-O8-H16 0°; C6-C7-B9-O10 -1°; hydrogen bond O8-H···O5 1.68 Å	0.00
2	O1-C2-C3-C4 130°; C2-C3-C4-O5 -114°; C3-C4-C6-C7 -178°; C6-C7-O8-H16 0°; C6-C7-B9-O10 0°; hydrogen bond O8-H···O5 1.69 Å	4.69
3	O1-C2-C3-C4 -134°; C2-C3-C4-O5 -60°; C3-C4-C6-C7 -180°; C6-C7-O8-H16 0°; C6-C7-B9-O10 -1°; hydrogen bond O8-H···O5 1.67 Å	13.55

O=CCC(=O)/C=C(/O)Cc1ccccc1

conformer	shape	energy above the lowest (kJ/mol)
1	O1-C2-C3-C4 134°; C2-C3-C4-O5 58°; C3-C4-C6-C7 -175°; C6-C7-O8-H20 -174°; C6-C7-C9-C10 158°	0.00
2	O1-C2-C3-C4 109°; C2-C3-C4-O5 104°; C3-C4-C6-C7 172°; C6-C7-O8-H20 -3°; C6-C7-C9-C10 98°	0.44
3	O1-C2-C3-C4 129°; C2-C3-C4-O5 0°; C3-C4-C6-C7 173°; C6-C7-O8-H20 172°; C6-C7-C9-C10 -149°	1.13
4	O1-C2-C3-C4 -125°; C2-C3-C4-O5 -2°; C3-C4-C6-C7 -175°; C6-C7-O8-H20 -177°; C6-C7-C9-C10 168°	1.31
5	O1-C2-C3-C4 134°; C2-C3-C4-O5 17°; C3-C4-C6-C7 -177°; C6-C7-O8-H20 -179°; C6-C7-C9-C10 174°	1.73

O=CCC(=O)/C=C(/O)Cl

conformer	shape	energy above the lowest (kJ/mol)
1	O1-C2-C3-C4 131°; C2-C3-C4-O5 -1°; C3-C4-C6-C7 -180°; C6-C7-O8-H14 179°	0.00
2	O1-C2-C3-C4 6°; C2-C3-C4-O5 112°; C3-C4-C6-C7 -177°; C6-C7-O8-H14 179°	2.41
3	O1-C2-C3-C4 127°; C2-C3-C4-O5 -4°; C3-C4-C6-C7 2°; C6-C7-O8-H14 -178°	3.57
4	O1-C2-C3-C4 -3°; C2-C3-C4-O5 106°; C3-C4-C6-C7 -1°; C6-C7-O8-H14 -178°	4.92

O=CCC(=O)/C=C(\O)Cl

conformer	shape	energy above the lowest (kJ/mol)
1	O1-C2-C3-C4 135°; C2-C3-C4-O5 60°; C3-C4-C6-C7 179°; C6-C7-O8-H14 0°; hydrogen bond O8-H···O5 1.58 Å	0.00
2	O1-C2-C3-C4 3°; C2-C3-C4-O5 103°; C3-C4-C6-C7 179°; C6-C7-O8-H14 -1°; hydrogen bond O8-H···O5 1.60 Å	3.93

O=CCC(=O)/C=C(\O)[SiH3]

conformer	shape	energy above the lowest (kJ/mol)
1	O1-C2-C3-C4 130°; C2-C3-C4-O5 62°; C3-C4-C6-C7 179°; C6-C7-O8-H14 0°; hydrogen bond O8-H···O5 1.68 Å	0.00
2	O1-C2-C3-C4 135°; C2-C3-C4-O5 19°; C3-C4-C6-C7 -179°; C6-C7-O8-H14 0°; hydrogen bond O8-H···O5 1.69 Å	2.29
3	O1-C2-C3-C4 3°; C2-C3-C4-O5 111°; C3-C4-C6-C7 -179°; C6-C7-O8-H14 -1°; hydrogen bond O8-H···O5 1.70 Å	3.95
4	O1-C2-C3-C4 89°; C2-C3-C4-O5 93°; C3-C4-C6-C7 12°; C6-C7-O8-H14 22°; hydrogen bond O8-H···O1 1.75 Å	25.77

C#CCCC(=O)C=[N+]=[N-]

conformer	shape	energy above the lowest (kJ/mol)
1	C2-C3-C4-C5 68°; C3-C4-C5-O6 57°; C4-C5-C7-N8 179°	0.00
2	C2-C3-C4-C5 180°; C3-C4-C5-O6 0°; C4-C5-C7-N8 0°	2.33
3	C2-C3-C4-C5 72°; C3-C4-C5-O6 26°; C4-C5-C7-N8 2°	5.90
4	C2-C3-C4-C5 -57°; C3-C4-C5-O6 126°; C4-C5-C7-N8 179°	6.49